Computed effects of one substituent (gas phase):

Length of the C-S bond

| substituent | molecule | length of the C-S bond (Å) |
| --- | --- | --- |
| methoxycarbonyl | COC(=O)CNS(=O)(=O)CCO | 1.766 |
| methylsulfonyl | CS(=O)(=O)CNS(=O)(=O)CCO | 1.769 |
| trifluoromethyl | O=S(=O)(CCO)NCC(F)(F)F | 1.769 |
| ethynyl | C#CCNS(=O)(=O)CCO | 1.769 |
| acetyl | CC(=O)CNS(=O)(=O)CCO | 1.769 |
| mercapto | O=S(=O)(CCO)NCS | 1.770 |
| bromo | O=S(=O)(CCO)NCBr | 1.770 |
| cyclopropyl | O=S(=O)(CCO)NCC1CC1 | 1.770 |
| benzyl | O=S(=O)(CCO)NCCc1ccccc1 | 1.771 |
| vinyl | C=CCNS(=O)(=O)CCO | 1.771 |
| methyl | CCNS(=O)(=O)CCO | 1.771 |
| aminomethyl | NCCNS(=O)(=O)CCO | 1.771 |
| isopropyl | CC(C)CNS(=O)(=O)CCO | 1.772 |
| fluoro | O=S(=O)(CCO)NCF | 1.772 |
| dimethylamino | CN(C)CNS(=O)(=O)CCO | 1.773 |
| chloro | O=S(=O)(CCO)NCCl | 1.773 |
| methoxy | COCNS(=O)(=O)CCO | 1.774 |
| carboxy | O=C(O)CNS(=O)(=O)CCO | 1.775 |
| acetoxy | CC(=O)OCNS(=O)(=O)CCO | 1.775 |
| tert-butyl | CC(C)(C)CNS(=O)(=O)CCO | 1.776 |

Length of the C:N bond

| substituent | molecule | length of the C:N bond (Å) |
| --- | --- | --- |
| aminomethyl | NCc1cc(CC(=O)O)on1 | 1.307 |
| H | O=C(O)Cc1ccno1 | 1.307 |
| chloromethyl | O=C(O)Cc1cc(CCl)no1 | 1.307 |
| 4-chlorophenyl | O=C(O)Cc1cc(-c2ccc(Cl)cc2)no1 | 1.312 |
| 2-furyl | O=C(O)Cc1cc(-c2ccco2)no1 | 1.313 |
| propynyl | CC#Cc1cc(CC(=O)O)on1 | 1.316 |

Length of the N-S bond

| substituent | molecule | length of the N-S bond (Å) |
| --- | --- | --- |
| tert-butyl | CC(C)(C)CNS(=O)(=O)CC(C)(C)C | 1.630 |
| ethyl | CCCNS(=O)(=O)CC(C)(C)C | 1.637 |
| acetoxy | CC(=O)OCNS(=O)(=O)CC(C)(C)C | 1.638 |
| methylthio | CSCNS(=O)(=O)CC(C)(C)C | 1.639 |
| methoxycarbonyl | COC(=O)CNS(=O)(=O)CC(C)(C)C | 1.639 |
| acetyl | CC(=O)CNS(=O)(=O)CC(C)(C)C | 1.640 |
| benzyl | CC(C)(C)CS(=O)(=O)NCCc1ccccc1 | 1.640 |
| carboxy | CC(C)(C)CS(=O)(=O)NCC(=O)O | 1.640 |
| acetamido | CC(=O)NCNS(=O)(=O)CC(C)(C)C | 1.640 |
| formyl | CC(C)(C)CS(=O)(=O)NCC=O | 1.641 |
| trifluoromethyl | CC(C)(C)CS(=O)(=O)NCC(F)(F)F | 1.644 |
| hydroxy | CC(C)(C)CS(=O)(=O)NCO | 1.645 |
| cyclopropyl | CC(C)(C)CS(=O)(=O)NCC1CC1 | 1.645 |
| cyano | CC(C)(C)CS(=O)(=O)NCC#N | 1.646 |
| mercapto | CC(C)(C)CS(=O)(=O)NCS | 1.647 |
| fluoro | CC(C)(C)CS(=O)(=O)NCF | 1.647 |
| methylsulfonyl | CC(C)(C)CS(=O)(=O)NCS(C)(=O)=O | 1.648 |
| hydroxymethyl | CC(C)(C)CS(=O)(=O)NCCO | 1.649 |
| bromo | CC(C)(C)CS(=O)(=O)NCBr | 1.649 |
| phenyl | CC(C)(C)CS(=O)(=O)NCc1ccccc1 | 1.651 |